## Enthalpies of isomers of C14H14BrF2N4OP (calculated, isolated molecules, 298.15 K, machine-learned potential, ±0.3 kcal/mol)

isomer,relative enthalpy (kcal/mol)
C#Cc1cc(Br)c([P@@](C)[C@H](C)C(C)(F)F)c(Nc2nnco2)n1,0.7
C#Cc1cc(Br)c([P@@](C)[C@@H](C)C(C)(F)F)c(Nc2nnco2)n1,0.0